Electron affinities of radicals (calculated, gas phase, 298.15 K, ±0.019 eV)

{"radical": "[NH]C(=N)Cc1ccccc1", "anion": "N=C([NH-])Cc1ccccc1", "electron_affinity_ev": 2.250}
{"radical": "N=C(O)C[S]", "anion": "N=C(O)C[S-]", "electron_affinity_ev": 2.789}
{"radical": "N=C([O])CS", "anion": "N=C([O-])CS", "electron_affinity_ev": 2.919}
{"radical": "N=C([O])CC1CO1", "anion": "N=C([O-])CC1CO1", "electron_affinity_ev": 3.073}
{"radical": "N=C([O])CC(F)(F)F", "anion": "N=C([O-])CC(F)(F)F", "electron_affinity_ev": 3.299}